Reaction thermochemistry, calculated (gas phase, 298.15 K, from a machine-learned potential, ±3 kJ/mol)

reaction: type, reaction enthalpy (kJ/mol)
- CC(N)C(=O)OCCN + C ⇌ CC(C)N + NCCOC=O: exchange of groups with methane, 35
- OOC=CCC1CC1 + BrBr ⇌ OOC(Br)C(Br)CC1CC1: addition of bromine to the C=C bond, -125
- CSCC(=C=O)C(C)C + C ⇌ CC + CCC(=C=O)CSC: exchange of groups with methane, 19
- Sc1cncc(Br)c1 + O[N+](=O)[O-] ⇌ O=[N+]([O-])c1c(S)cncc1Br + O: nitration of the aromatic ring with nitric acid, -89
- C=CN1CCC(O)C1 + C=CC=C ⇌ OC1CCN(C2CC=CCC2)C1: Diels-Alder reaction with 1,3-butadiene, -147
- O=CC1=CCC1 + CN ⇌ CN=CC1=CCC1 + O: imine formation with methylamine, -27
- O=C1CC(S)CN1O + ClCl ⇌ O=C1C(Cl)C(S)CN1O + Cl: chlorination of a saturated carbon, -108
- O=C(O)CCC(F)Cl + C ⇌ CCCC(F)Cl + O=CO: exchange of groups with methane, 42
- N#CCC(CF)N=O + ClCl ⇌ N#CC(Cl)C(CF)N=O + Cl: chlorination of a saturated carbon, -98
- C=CC#Cc1nccs1 + O[N+](=O)[O-] ⇌ C=CC#Cc1ncc([N+](=O)[O-])s1 + O: nitration of the aromatic ring with nitric acid, -99
- NC(S)C(=O)OCC=O + CO ⇌ COC(O)COC(=O)C(N)S: addition of methanol to the carbonyl group, -49